Bonds broken and formed (computed, gas phase, 298.15 K, bond dissociation enthalpies in kcal/mol, machine-learned potential, ±0.6 kcal/mol)

CC(=O)CC(=O)C(C)=O + C (methane) -> CC (ethane) + CC(=O)C(=O)CC=O: ΔH 11.0 kcal/mol
  broken: C-C in CC(=O)CC(=O)C(C)=O 86.2, C-H in C (methane) 104.7
  formed: C-C in CC (ethane) 90.0, C-H in CC(=O)C(=O)CC=O 89.9

CCC(S)C(=O)NCc1ccccc1 + N (ammonia) -> CCC(N)C(=O)NCc1ccccc1 + S (hydrogen sulfide): ΔH 2.4 kcal/mol
  broken: C-S in CCC(S)C(=O)NCc1ccccc1 69.4, N-H in N (ammonia) 107.2
  formed: C-N in CCC(N)C(=O)NCc1ccccc1 83.3, S-H in S (hydrogen sulfide) 90.9